Geometry and vibrations of CCO[C@@H]1CC[C@H]([P@](C)CP(C)C)CN1, C11H25NOP2, computed (gas phase, Å, at the energy minimum):

40
CCO[C@@H]1CC[C@H]([P@](C)CP(C)C)CN1 C11H25NOP2
O 1.818 2.026 -1.840
H 2.080 2.821 0.048
H -0.763 1.274 -1.812
C 1.503 2.046 -0.467
C 1.521 3.220 -2.553
H 2.110 4.723 -1.104
N 0.100 2.374 -0.277
H 1.833 0.709 1.161
C 1.892 0.674 0.069
H 3.420 4.160 -2.154
H -2.129 -3.487 0.004
C -3.246 -0.761 -0.191
C 2.360 4.405 -2.115
C -1.566 -4.314 2.565
C 0.960 -0.407 -0.466
H -1.437 -4.412 3.643
H -2.567 -4.662 2.313
H -3.585 0.109 -0.751
H -0.396 -3.264 -0.044
H 2.927 0.467 -0.202
H -0.641 -0.022 0.940
H 0.749 -1.361 2.230
C -0.497 -0.062 -0.148
H -0.062 2.598 0.696
H -3.983 -1.552 -0.334
H 0.529 -2.502 3.553
H 1.233 -1.376 -0.045
H 1.078 -0.481 -1.549
C -0.813 1.323 -0.721
H -1.823 1.634 -0.454
H 2.175 5.247 -2.781
C 0.399 -2.360 2.480
H 0.460 3.454 -2.457
H 1.732 2.974 -3.592
C -1.331 -2.780 0.250
H 1.010 -3.095 1.951
P -1.388 -2.547 2.087
P -1.633 -1.333 -0.865
H -0.832 -4.945 2.061
H -3.195 -0.517 0.871

Frequencies (harmonic, cm-1): 25, 34, 44, 64, 71, 115, 124, 148, 162, 186, 208, 211, 215, 226, 240, 246, 271, 293, 302, 310, 324, 357, 379, 439, 461, 485, 555, 627, 669, 683, 694, 720, 727, 733, 777, 780, 803, 829, 851, 871, 876, 889, 897, 910, 924, 928, 966, 967, 978, 1022, 1064, 1098, 1107, 1118, 1126, 1149, 1154, 1168, 1180, 1213, 1216, 1264, 1307, 1314, 1318, 1328, 1331, 1338, 1368, 1381, 1384, 1392, 1403, 1414, 1415, 1426, 1466, 1468, 1473, 1475, 1476, 1478, 1481, 1487, 1490, 1496, 1501, 1504, 1515, 2980, 3010, 3014, 3021, 3023, 3028, 3029, 3036, 3043, 3044, 3052, 3068, 3086, 3092, 3097, 3102, 3108, 3109, 3116, 3120, 3124, 3126, 3131, 3133, 3537
Zero-point energy: 9.617 eV
Entropy at 298.15 K (vibrations below 60 cm^-1 counted as 60): 588.3 J/(mol K)
Rotational constants (GHz): 1.039, 0.217, 0.197